Electron affinities of radicals, computed (gas phase, 298.15 K, from a machine-learned potential, ±0.5 kcal/mol)

radical	anion	electron affinity (kcal/mol)
[CH2]C(=O)NCC(O)=CO	[CH2-]C(=O)NCC(O)=CO	52.2
CC(=O)NCC([O])=CO	CC(=O)NCC([O-])=CO	44.8
CC(=O)NCC(O)=C[O]	CC(=O)NCC(O)=C[O-]	42.3
CC(C)CC([O])=CC=O	CC(C)CC([O-])=CC=O	68.2